Computed reaction thermochemistry (isolated molecules, 298.15 K, from a machine-learned potential, ±3 kJ/mol):

| reaction | heat of reaction (kJ/mol) | Gibbs energy of reaction (kJ/mol) | log10 K |
| --- | --- | --- | --- |
| NCc1cccc2ccc(C=O)cc12 + chlorine (ClCl) = NCc1c(Cl)ccc2ccc(C=O)cc12 + hydrogen chloride (Cl) | -121 | -119 | 20.9 |
| CC(C)C1CCN(CO)C1 = CC(C)C1CCN(C=O)C1 + hydrogen ([H][H]) | 2 | -35 | 6.1 |
| FC(F)(F)OC1CCCCSC1 + chlorine (ClCl) = FC(F)(F)OC1CCCCSC1Cl + hydrogen chloride (Cl) | -113 | -109 | 19.2 |
| O=C(Cc1cccs1)OCc1ccccc1 + nitric acid (O[N+](=O)[O-]) = O=C(Cc1ccc([N+](=O)[O-])s1)OCc1ccccc1 + water (O) | -116 | -108 | 18.9 |
| C#CCCB[SiH3] + chlorine (ClCl) = C#CCC(Cl)B[SiH3] + hydrogen chloride (Cl) | -130 | -129 | 22.6 |